Distorted molecules, computed positions (Å) and forces (eV/Å, ±0.009). Atoms in the order of the SMILES, hydrogens last

COC(=O)CC(O)(O)O

Energy above the relaxed shape: 0.187 eV

Positions:
C1 -0.426 -1.138 2.785
O2 -0.496 -1.297 1.344
C3 -0.393 -0.158 0.690
O4 -0.228 0.899 1.214
C5 -0.450 -0.341 -0.775
C6 0.472 0.561 -1.559
O7 0.301 0.451 -2.931
O8 1.734 0.153 -1.208
O9 0.252 1.905 -1.316
H10 -1.212 -0.519 3.134
H11 0.563 -0.749 3.057
H12 -0.577 -2.148 3.135
H13 -0.286 -1.395 -1.069
H14 -1.504 -0.090 -1.083
H15 -0.189 1.175 -3.259
H16 2.353 0.703 -1.698
H17 0.156 1.999 -0.368

Forces:
C1 0.853 -0.887 -0.696
O2 -0.223 -0.189 0.764
C3 0.609 -0.864 -0.747
O4 0.056 1.631 0.922
C5 -1.948 -0.829 -1.414
C6 -0.193 0.564 -0.294
O7 0.941 -2.046 0.028
O8 0.649 -0.037 -0.086
O9 -0.015 0.406 0.123
H10 -0.560 0.723 0.242
H11 -0.448 -0.095 0.006
H12 0.150 -0.122 0.283
H13 0.030 0.633 0.244
H14 0.916 -0.223 0.228
H15 -0.771 1.224 -0.161
H16 0.006 -0.037 0.025
H17 -0.051 0.148 0.535

Bond to hydrogen, length, relaxed length, force on H away from its neighbour:
C1–H10 1.060 1.086 0.917
C1–H11 1.097 1.085 -0.436
C1–H12 1.080 1.083 0.185
C5–H13 1.106 1.085 -0.663
C5–H14 1.126 1.089 -0.969
O7–H15 0.934 0.961 1.410
O8–H16 0.962 0.962 -0.030
O9–H17 0.957 0.969 0.549

COC(=O)CO[SiH2]N(C)C

Energy above the relaxed shape: 5.829 eV

Positions:
C1 1.964 1.597 -2.476
O2 2.178 0.426 -1.836
C3 1.587 0.377 -0.727
O4 0.712 1.227 -0.077
C5 1.749 -1.067 -0.237
O6 1.221 -1.462 1.104
Si7 -0.476 -1.561 1.636
N8 -1.581 -0.620 1.112
C9 -1.567 0.704 1.945
C10 -2.162 -0.327 -0.211
H11 2.667 2.436 -1.803
H12 2.473 1.661 -3.376
H13 0.955 1.961 -2.618
H14 1.057 -1.806 -0.801
H15 2.850 -1.332 -0.215
H16 -0.455 -1.977 2.938
H17 -0.729 -2.935 0.493
H18 -1.172 1.481 1.475
H19 -1.092 0.566 2.854
H20 -2.551 1.060 2.078
H21 -3.270 0.027 -0.224
H22 -1.633 0.455 -0.787
H23 -1.961 -1.492 -0.857

Forces:
C1 2.590 5.935 1.437
O2 0.376 -0.428 -1.502
C3 -6.641 0.374 7.262
O4 5.349 -3.866 -4.357
C5 -1.717 -2.288 2.398
O6 -0.545 1.971 0.462
Si7 6.234 -6.498 -5.388
N8 -4.580 7.422 -0.890
C9 -2.348 -3.651 -0.687
C10 0.025 -3.306 -1.810
H11 -2.495 -1.769 -1.786
H12 0.814 -0.697 -1.803
H13 -0.241 -0.399 0.593
H14 1.686 1.430 -0.465
H15 -1.422 0.078 -0.303
H16 0.124 -0.137 2.274
H17 0.016 1.645 1.823
H18 2.623 2.806 -2.510
H19 0.831 -0.364 1.863
H20 -1.549 -0.311 0.630
H21 1.722 -1.158 0.495
H22 0.207 -0.459 0.545
H23 -1.059 3.671 1.715

Bond to hydrogen, length, relaxed length, force on H away from its neighbour:
C1–H11 1.285 1.087 -3.456
C1–H12 1.036 1.084 1.923
C1–H13 1.082 1.086 0.013
C5–H14 1.159 1.097 -1.692
C5–H15 1.133 1.090 -1.406
Si7–H16 1.367 1.468 2.209
Si7–H17 1.805 1.479 -2.409
C9–H18 0.990 1.093 4.439
C9–H19 1.035 1.089 2.066
C9–H20 1.055 1.093 1.419
C10–H21 1.163 1.093 -1.998
C10–H22 1.106 1.095 -0.509
C10–H23 1.347 1.089 -4.155

CO/C(CC(C)C)=N\C[SiH3]

Energy above the relaxed shape: 0.347 eV

Positions:
C1 2.217 -0.007 -1.921
O2 1.615 -0.888 -0.954
C3 0.356 -0.566 -0.478
C4 -0.322 0.652 -0.941
C5 -1.602 1.031 -0.198
C6 -2.399 2.072 -0.979
C7 -1.362 1.451 1.222
N8 -0.213 -1.365 0.333
C9 0.530 -2.584 0.714
Si10 1.507 -2.176 2.305
H11 2.384 0.995 -1.496
H12 1.592 0.116 -2.843
H13 3.128 -0.482 -2.238
H14 0.347 1.516 -0.859
H15 -0.505 0.542 -2.002
H16 -2.226 0.144 -0.154
H17 -3.316 2.328 -0.465
H18 -1.773 2.973 -1.031
H19 -2.585 1.823 -1.980
H20 -0.705 2.364 1.224
H21 -0.864 0.683 1.779
H22 -2.241 1.725 1.746
H23 1.153 -2.964 -0.008
H24 -0.206 -3.320 1.044
H25 0.615 -1.732 3.372
H26 2.446 -1.051 1.978
H27 2.288 -3.361 2.739

Forces:
C1 -1.073 0.283 -0.380
O2 -0.260 0.787 -0.546
C3 0.482 -1.343 0.664
C4 -0.073 1.267 0.077
C5 -1.011 -0.946 -0.606
C6 1.388 0.997 1.378
C7 1.701 1.373 -0.374
N8 0.534 -0.367 -0.158
C9 -1.759 1.496 2.699
Si10 0.458 0.250 -0.936
H11 0.179 -0.454 -0.121
H12 0.294 -0.179 0.827
H13 0.399 -0.045 0.188
H14 0.173 -0.041 -0.037
H15 -0.248 0.005 -0.372
H16 -0.012 -0.343 -0.033
H17 -0.203 0.006 0.023
H18 -0.247 0.169 0.075
H19 -0.441 -0.726 -1.326
H20 -0.430 -0.687 0.095
H21 0.278 -0.421 0.265
H22 -1.057 0.171 0.327
H23 1.420 -0.924 -1.836
H24 -0.003 -0.101 -0.321
H25 -0.209 -0.004 0.190
H26 -0.200 -0.315 0.199
H27 -0.080 0.091 0.039

Bond to hydrogen, length, relaxed length, force on H away from its neighbour:
C1–H11 1.101 1.089 -0.433
C1–H12 1.121 1.089 -0.864
C1–H13 1.075 1.084 0.303
C4–H14 1.096 1.094 0.071
C4–H15 1.082 1.094 0.406
C5–H16 1.085 1.091 0.286
C6–H17 1.082 1.089 0.184
C6–H18 1.098 1.092 -0.006
C6–H19 1.048 1.090 1.517
C7–H20 1.125 1.094 -0.809
C7–H21 1.071 1.087 0.569
C7–H22 1.059 1.090 1.083
C9–H23 1.027 1.091 2.495
C9–H24 1.092 1.091 -0.027
Si10–H25 1.460 1.477 0.265
Si10–H26 1.501 1.476 -0.404
Si10–H27 1.484 1.479 -0.103